Bond dissociation enthalpy by substituent (computed, isolated molecules, 298.15 K, ±0.02 eV)

{"substituent": "hydroxy", "molecule": "O=CC(CO)c1ccncc1", "product": "O=[C]C(CO)c1ccncc1 + [H]", "bond_dissociation_enthalpy_ev": 3.935}
{"substituent": "H", "molecule": "CC(C=O)c1ccncc1", "product": "CC([C]=O)c1ccncc1 + [H]", "bond_dissociation_enthalpy_ev": 3.909}
{"substituent": "cyano", "molecule": "N#CCC(C=O)c1ccncc1", "product": "N#CCC([C]=O)c1ccncc1 + [H]", "bond_dissociation_enthalpy_ev": 3.950}
{"substituent": "isopropenyl", "molecule": "C=C(C)CC(C=O)c1ccncc1", "product": "C=C(C)CC([C]=O)c1ccncc1 + [H]", "bond_dissociation_enthalpy_ev": 3.903}
{"substituent": "4-methoxyphenyl", "molecule": "COc1ccc(CC(C=O)c2ccncc2)cc1", "product": "COc1ccc(CC([C]=O)c2ccncc2)cc1 + [H]", "bond_dissociation_enthalpy_ev": 3.892}

{"substituent": "dimethylamino", "molecule": "CN(C)CC(=N)OCN", "product": "CN(C)C[C]=N + NC[O]", "bond_dissociation_enthalpy_ev": 4.337}
{"substituent": "methoxymethyl", "molecule": "COCCC(=N)OCN", "product": "COCC[C]=N + NC[O]", "bond_dissociation_enthalpy_ev": 4.181}
{"substituent": "methoxy", "molecule": "COCC(=N)OCN", "product": "COC[C]=N + NC[O]", "bond_dissociation_enthalpy_ev": 4.369}
{"substituent": "propargyl", "molecule": "C#CCCC(=N)OCN", "product": "C#CCC[C]=N + NC[O]", "bond_dissociation_enthalpy_ev": 4.092}
{"substituent": "phenoxy", "molecule": "N=C(COc1ccccc1)OCN", "product": "N=[C]COc1ccccc1 + NC[O]", "bond_dissociation_enthalpy_ev": 4.393}

{"substituent": "ethyl", "molecule": "CCCCC(C)C(N)=O", "product": "CCCC[C](C)C(N)=O + [H]", "bond_dissociation_enthalpy_ev": 3.982}
{"substituent": "H", "molecule": "CCC(C)C(N)=O", "product": "CC[C](C)C(N)=O + [H]", "bond_dissociation_enthalpy_ev": 3.995}
{"substituent": "fluoro", "molecule": "CC(CCF)C(N)=O", "product": "C[C](CCF)C(N)=O + [H]", "bond_dissociation_enthalpy_ev": 4.050}
{"substituent": "hydroxy", "molecule": "CC(CCO)C(N)=O", "product": "C[C](CCO)C(N)=O + [H]", "bond_dissociation_enthalpy_ev": 3.950}
{"substituent": "carboxy", "molecule": "CC(CCC(=O)O)C(N)=O", "product": "C[C](CCC(=O)O)C(N)=O + [H]", "bond_dissociation_enthalpy_ev": 4.080}